# Bond dissociation enthalpies of CN(C)C=NC(=O)CC(F)(F)F, calculated (isolated molecules, 298.15 K, ±2 kJ/mol)

| bond | radicals formed | bond dissociation enthalpy (kJ/mol) |
| --- | --- | --- |
| C-C | CN(C)C=N[C]=O + [CH2]C(F)(F)F | 359 |
| C-N | [CH3] (methyl radical) + C[N]C=NC(=O)CC(F)(F)F | 373 |
| C-N | CN(C)C=[N] + O=[C]CC(F)(F)F | 378 |
| C-H | [CH2]N(C)C=NC(=O)CC(F)(F)F + [H] (hydrogen atom) | 391 |
| C-C | [CH2]C(=O)N=CN(C)C + F[C](F)F | 393 |
| C-H | CN(C)C=NC(=O)[CH]C(F)(F)F + [H] (hydrogen atom) | 413 |
| C-N | C[N]C + [CH]=NC(=O)CC(F)(F)F | 427 |
| C-H | CN(C)[C]=NC(=O)CC(F)(F)F + [H] (hydrogen atom) | 434 |
| C-F | CN(C)C=NC(=O)C[C](F)F + [F] (fluorine atom) | 531 |